Computed geometry of NCNS(=O)(=O)c1cccc(C(=O)O)c1, C8H10N2O4S (isolated molecules, Å, at the energy minimum):

25
C8H10N2O4S
N -2.5729 -3.2225 0.8385
H -3.2928 -3.0728 1.5315
H 1.2495 -0.6793 2.0540
C 2.5264 -0.0445 0.4333
O -2.0952 1.5841 1.1953
H 3.5291 0.7799 -1.2881
N -2.1228 -0.8298 0.8170
H 3.3992 -0.5604 0.8059
C 0.2767 1.3136 -0.5158
H -0.8379 -2.3705 0.1279
H 0.6838 3.2882 -3.6136
C 2.6055 0.7021 -0.7335
S -1.3316 0.4209 1.5024
C 1.4831 1.3821 -1.2062
C -1.5743 -2.1949 0.9135
O 0.4821 2.7959 -2.8083
H -2.5044 -0.5737 -0.0839
C 1.3254 -0.1220 1.1315
H -1.0739 -2.2489 1.8768
O -1.0303 0.0325 2.8405
H -3.0134 -3.2502 -0.0698
C 0.2100 0.5539 0.6468
O 2.6441 2.2785 -3.0843
H -0.5904 1.8563 -0.8612
C 1.6251 2.1812 -2.4502

Rotational constants (GHz): 0.946, 0.299, 0.286